**Conformers of C#CC(=C/c1ccccc1)/C(=N\O)c1scnc1C#N, calculated (gas phase, atoms numbered as in the SMILES, hydrogens last, ±0.4 kJ/mol)**

| conformer | shape | ΔE (kJ/mol) |
| --- | --- | --- |
| 1 | C3-C4-C5-C6 -40°; C2-C3-C11-N12 -65°; C11-N12-O13-H28 177°; C3-C11-C14-S15 167° | 0.00 |
| 2 | C3-C4-C5-C6 -36°; C2-C3-C11-N12 -61°; C11-N12-O13-H28 179°; C3-C11-C14-S15 -35° | 4.03 |
| 3 | C3-C4-C5-C6 146°; C2-C3-C11-N12 113°; C11-N12-O13-H28 179°; C3-C11-C14-S15 159° | 5.67 |